Electron affinities of radicals (calculated, gas phase, 298.15 K, ±3 kJ/mol)

radical	anion	electron affinity (kJ/mol)
N#CC([NH])(CCc1ccccc1)c1ccco1	N#CC([NH-])(CCc1ccccc1)c1ccco1	200.6
C#C[CH]C(=O)Nc1cccc([N+](=O)[O-])c1	C#C[CH-]C(=O)Nc1cccc([N+](=O)[O-])c1	250.6
[CH2]S(=O)(=O)OC=CCCc1ccccc1	[CH2-]S(=O)(=O)OC=CCCc1ccccc1	259.6
C#CCC(=O)[N]c1cccc([N+](=O)[O-])c1	C#CCC(=O)[N-]c1cccc([N+](=O)[O-])c1	328.3
[C]#CCC(O)Cl	[C-]#CCC(O)Cl	343.0
[C]#CCC(=O)Nc1cccc([N+](=O)[O-])c1	[C-]#CCC(=O)Nc1cccc([N+](=O)[O-])c1	379.7